Bond lengths and angles (computed, isolated molecules, atoms numbered as in the SMILES, hydrogens last):

**O=C(O)Nc1cc(NO)nc(/C=C/c2cccnc2)n1**

bond: length (Å)
O1=C2: 1.200
C2-O3: 1.321
C2-N4: 1.407
N4-C5: 1.373
C5:C6: 1.392
C6:C7: 1.385
C7-N8: 1.385
N8-O9: 1.408
C7:N10: 1.337
N10:C11: 1.328
C11-C12: 1.463
C12=C13: 1.341
C13-C14: 1.459
C14:C15: 1.398
C15:C16: 1.383
C16:C17: 1.393
C17:N18: 1.334
N18:C19: 1.333
C11:N20: 1.342
N20:C5: 1.337
C19:C14: 1.398

angle: value (degrees)
O1-C2-O3: 124.5
O1-C2-N4: 119.5
O3-C2-N4: 116.0
C2-N4-C5: 129.8
N4-C5-C6: 120.1
N4-C5-N20: 117.8
C6-C5-N20: 122.1
C5-C6-C7: 115.4
C6-C7-N8: 122.5
C6-C7-N10: 123.6
N8-C7-N10: 113.8
C7-N8-O9: 113.4
C7-N10-C11: 116.3
N10-C11-C12: 119.1

**O=C(O)Nc1cc(NO)nc(/C=C\c2cccnc2)n1**

bond: length (Å)
O1=C2: 1.200
C2-O3: 1.321
C2-N4: 1.407
N4-C5: 1.373
C5:C6: 1.393
C6:C7: 1.385
C7-N8: 1.383
N8-O9: 1.407
C7:N10: 1.338
N10:C11: 1.324
C11-C12: 1.469
C12=C13: 1.344
C13-C14: 1.470
C14:C15: 1.392
C15:C16: 1.389
C16:C17: 1.387
C17:N18: 1.339
N18:C19: 1.330
C11:N20: 1.344
N20:C5: 1.337
C19:C14: 1.399

angle: value (degrees)
O1-C2-O3: 124.5
O1-C2-N4: 119.5
O3-C2-N4: 116.0
C2-N4-C5: 129.7
N4-C5-C6: 120.0
N4-C5-N20: 117.8
C6-C5-N20: 122.2
C5-C6-C7: 115.4
C6-C7-N8: 123.0
C6-C7-N10: 123.3
N8-C7-N10: 113.6
C7-N8-O9: 113.3
C7-N10-C11: 116.6
N10-C11-C12: 120.0

**O=C(O)OB(O)c1ccc2c(c1)CN2**

bond: length (Å)
O1=C2: 1.210
C2-O3: 1.332
C2-O4: 1.322
O4-B5: 1.420
B5-O6: 1.344
B5-C7: 1.543
C7:C8: 1.405
C8:C9: 1.400
C9:C10: 1.380
C10:C11: 1.392
C11:C12: 1.371
C11-C13: 1.518
C13-N14: 1.510
C12:C7: 1.415
N14-C10: 1.420

angle: value (degrees)
O1-C2-O3: 123.7
O1-C2-O4: 127.0
O3-C2-O4: 109.3
C2-O4-B5: 122.9
O4-B5-O6: 121.7
O4-B5-C7: 116.4
O6-B5-C7: 121.9
B5-C7-C8: 120.8
B5-C7-C12: 119.0
C8-C7-C12: 120.2
C7-C8-C9: 123.5
C8-C9-C10: 114.2
C9-C10-C11: 123.6
C9-C10-N14: 141.1

**O=C(O)OB(O)c1cccc2c(NO)cccc12**

bond: length (Å)
O1=C2: 1.210
C2-O3: 1.331
C2-O4: 1.321
O4-B5: 1.422
B5-O6: 1.342
B5-C7: 1.559
C7:C8: 1.385
C8:C9: 1.405
C9:C10: 1.370
C10:C11: 1.416
C11:C12: 1.429
C12-N13: 1.419
N13-O14: 1.421
C12:C15: 1.370
C15:C16: 1.409
C16:C17: 1.369
C17:C18: 1.421
C18:C7: 1.436
C18:C11: 1.424

angle: value (degrees)
O1-C2-O3: 123.7
O1-C2-O4: 127.0
O3-C2-O4: 109.3
C2-O4-B5: 123.3
O4-B5-O6: 120.3
O4-B5-C7: 114.2
O6-B5-C7: 125.6
B5-C7-C8: 116.7
B5-C7-C18: 124.5
C8-C7-C18: 118.7
C7-C8-C9: 122.0
C8-C9-C10: 119.8
C9-C10-C11: 120.8
C10-C11-C12: 121.0

**O=C(O)OB(O)c1ccnnn1**

bond: length (Å)
O1=C2: 1.209
C2-O3: 1.325
C2-O4: 1.330
O4-B5: 1.396
B5-O6: 1.338
B5-C7: 1.570
C7:C8: 1.386
C8:C9: 1.381
C9:N10: 1.334
N10:N11: 1.327
N11:N12: 1.319
N12:C7: 1.348

angle: value (degrees)
O1-C2-O3: 124.5
O1-C2-O4: 126.3
O3-C2-O4: 109.2
C2-O4-B5: 121.8
O4-B5-O6: 124.1
O4-B5-C7: 117.2
O6-B5-C7: 118.8
B5-C7-C8: 121.4
B5-C7-N12: 118.1
C8-C7-N12: 120.5
C7-C8-C9: 115.9
C8-C9-N10: 122.0
C9-N10-N11: 119.5
N10-N11-N12: 121.6

**O=C(O)OB(O)c1nnc(S)[nH]1**

bond: length (Å)
O1=C2: 1.209
C2-O3: 1.326
C2-O4: 1.329
O4-B5: 1.396
B5-O6: 1.342
B5-C7: 1.544
C7:N8: 1.315
N8:N9: 1.374
N9:C10: 1.314
C10-S11: 1.742
C10:N12: 1.353
N12:C7: 1.375

angle: value (degrees)
O1-C2-O3: 124.4
O1-C2-O4: 126.3
O3-C2-O4: 109.3
C2-O4-B5: 121.7
O4-B5-O6: 124.4
O4-B5-C7: 117.2
O6-B5-C7: 118.4
B5-C7-N8: 128.4
B5-C7-N12: 122.6
N8-C7-N12: 109.0
C7-N8-N9: 108.3
N8-N9-C10: 106.9
N9-C10-S11: 126.2
N9-C10-N12: 110.6